# Computed enthalpies of isomers of C15H15N (gas phase, 298.15 K, ±0.3 kcal/mol)

isomer: enthalpy above the lowest of these (kcal/mol)
C=C(C)[C@@H]1C[C@@H]1/C=C/c1ccc(C#N)cc1: 0.0
C=C(C)[C@@H]1C[C@@H]1/C=C\c1ccc(C#N)cc1: 2.0
C=C(C)[C@@H]1C[C@H]1/C=C/c1ccc(C#N)cc1: 0.1
C=C(C)[C@@H]1C[C@H]1/C=C\c1ccc(C#N)cc1: 1.9